**Computed reaction energies (isolated molecules, 298.15 K, ±0.03 eV)**

{"reaction": "CC (ethane) + CCC1CNCC1F = CC(C)C1CNCC1F + C (methane)", "type": "reverse of the exchange of groups with methane", "heat_of_reaction_ev": -0.200}
{"reaction": "O=[N+]([O-])c1cc(F)nc(F)c1 + O (water) = Fc1cccc(F)n1 + O[N+](=O)[O-] (nitric acid)", "type": "reverse of the nitration of the aromatic ring with nitric acid", "heat_of_reaction_ev": 1.089}
{"reaction": "O=C=NC(Br)C1CC=CCC1 = C=CC(Br)N=C=O + C=CC=C (1,3-butadiene)", "type": "reverse of the Diels-Alder reaction with 1,3-butadiene", "heat_of_reaction_ev": 1.811}
{"reaction": "NCc1cnc(O)c([N+](=O)[O-])n1 + O (water) = NCc1cnc(O)cn1 + O[N+](=O)[O-] (nitric acid)", "type": "reverse of the nitration of the aromatic ring with nitric acid", "heat_of_reaction_ev": 1.178}
{"reaction": "CNCCCO = CN=CCCO + [H][H] (hydrogen)", "type": "reverse of the hydrogenation of the C=N bond", "heat_of_reaction_ev": 0.837}
{"reaction": "Nc1c[nH]c(C(=O)O)n1 + O (water) = Nc1c[nH]c(C=O)n1 + OO (hydrogen peroxide)", "type": "reverse of the oxidation of the C(=O)-H group with hydrogen peroxide", "heat_of_reaction_ev": 3.748}
{"reaction": "CC(F)S(C)=O + O (water) = CSC(C)F + OO (hydrogen peroxide)", "type": "reverse of the oxidation of the sulfur atom with hydrogen peroxide", "heat_of_reaction_ev": 2.139}
{"reaction": "CCC (propane) + CCCCS = CCC(C)CCS + C (methane)", "type": "reverse of the exchange of groups with methane", "heat_of_reaction_ev": -0.151}